# Proton affinities, calculated (gas phase, 298.15 K, ±2 kJ/mol)

## CS(=O)(=O)CC(=O)C=CCC1CC1

ion formed,atom,proton affinity (kJ/mol)
CS(=O)(=O)CC(=[OH+])C=CCC1CC1,O,869

## CS(=O)(=O)CC(=O)C=CCC=O

ion formed,atom,proton affinity (kJ/mol)
CS(=O)(=[OH+])CC(=O)C=CCC=O,O,854
CS(=O)(=O)CC(=[OH+])C=CCC=O,O,853
CS(=O)(=O)CC(=O)C=CCC=[OH+],O,849